Proton affinities (calculated, isolated molecules, 298.15 K, machine-learned potential, ±0.02 eV):

CC(=O)Oc1ccc(C2CC2)nc1

ion formed	atom	proton affinity (eV)
CC(=O)Oc1ccc(C2CC2)[nH+]c1	N	9.848
CC(=[OH+])Oc1ccc(C2CC2)nc1	O	8.468
CC(=O)[OH+]c1ccc(C2CC2)nc1	O	7.782

C=CCOCC=Cc1ccc(Cl)cc1

ion formed	atom	proton affinity (eV)
C=CC[OH+]CC=Cc1ccc(Cl)cc1	O	8.780

NC(O)Cc1ncno1

ion formed	atom	proton affinity (eV)
[NH3+]C(O)Cc1ncno1	N	9.342
NC(O)Cc1[nH+]cno1	N	9.191
NC(O)Cc1nc[nH+]o1	N	8.620